Bond dissociation enthalpies (calculated, isolated molecules, 298.15 K, ±2 kJ/mol)

CC(=O)COC=CC#N:

bond,radicals formed,bond dissociation enthalpy (kJ/mol)
C-C,[CH3] + N#CC=COC[C]=O,362
C-C,C[C]=O + [CH2]OC=CC#N,339
C-O,[CH2]C(C)=O + N#CC=C[O],241
C-O,CC(=O)C[O] + [CH]=CC#N,432
C-C,[CH]=COCC(C)=O + [C]#N,561
C-H,[CH2]C(=O)COC=CC#N + [H],402
C-H,CC(=O)[CH]OC=CC#N + [H],371
C-H,CC(=O)CO[C]=CC#N + [H],465
C-H,CC(=O)COC=[C]C#N + [H],453

NCc1ccc([N+](=O)[O-])nc1:

bond,radicals formed,bond dissociation enthalpy (kJ/mol)
C-N,[NH2] + [CH2]c1ccc([N+](=O)[O-])nc1,307
C-C,[CH2]N + O=[N+]([O-])c1cc[c]cn1,409
N-H,[NH]Cc1ccc([N+](=O)[O-])nc1 + [H],420
C-H,N[CH]c1ccc([N+](=O)[O-])nc1 + [H],326
C-H,NCc1[c]cc([N+](=O)[O-])nc1 + [H],474
C-H,NCc1c[c]c([N+](=O)[O-])nc1 + [H],481
C-H,NCc1[c]nc([N+](=O)[O-])cc1 + [H],453
C-N,NCc1cc[c]nc1 + O=[N+][O-],280